Reaction energies, calculated (gas phase, 298.15 K, ±3 kJ/mol)

reaction	ΔH (kJ/mol)	Gibbs energy of reaction (kJ/mol)
CP(C)C(c1ncnc(F)n1)C(F)F + chlorine, ClCl -> CP(CCl)C(c1ncnc(F)n1)C(F)F + hydrogen chloride, Cl	-104.3	-100.1
CP(C)C(c1ncnc(F)n1)C(F)F + methane, C -> CP(C)CC(F)F + Cc1ncnc(F)n1	6.7	-7.9
CP(C)C(c1ncnc(F)n1)C(F)F + chlorine, ClCl -> CP(C)C(c1nc(F)nc(Cl)n1)C(F)F + hydrogen chloride, Cl	-120.4	-117.6
CP(C)C(c1ncnc(F)n1)C(F)F + nitric acid, O[N+](=O)[O-] -> CP(C)C(c1nc(F)nc([N+](=O)[O-])n1)C(F)F + water, O	-89.7	-83.6
CP(C)C(c1ncnc(F)n1)C(F)F + methane, C -> CC(c1ncnc(F)n1)P(C)C + FCF	25.9	18.0
CP(C)C(c1ncnc(F)n1)C(F)F + chlorine, ClCl -> CP(C)C(c1ncnc(F)n1)C(F)(F)Cl + hydrogen chloride, Cl	-115.4	-110.6
CC(=O)c1oc(S(C)(=O)=O)cc1CO + hydroxylamine, NO -> CC(=NO)c1oc(S(C)(=O)=O)cc1CO + water, O	-45.8	-38.7
CC(=O)c1oc(S(C)(=O)=O)cc1CO + nitric acid, O[N+](=O)[O-] -> CC(=O)c1oc(S(C)(=O)=O)c([N+](=O)[O-])c1CO + water, O	-82.3	-74.8
CC(=O)c1oc(S(C)(=O)=O)cc1CO + hydrogen cyanide, C#N -> CC(O)(C#N)c1oc(S(C)(=O)=O)cc1CO	-18.8	31.1
CC(=O)c1oc(S(C)(=O)=O)cc1CO + methylamine, CN -> CN=C(C)c1oc(S(C)(=O)=O)cc1CO + water, O	-13.2	-7.5
CC(=O)c1oc(S(C)(=O)=O)cc1CO + methane, C -> acetaldehyde, CC=O + Cc1oc(S(C)(=O)=O)cc1CO	44.3	31.3
CC(=O)c1oc(S(C)(=O)=O)cc1CO + hydrogen, [H][H] -> CC(O)c1oc(S(C)(=O)=O)cc1CO	-50.2	-11.3
CC(=O)c1oc(S(C)(=O)=O)cc1CO -> CC(=O)c1oc(S(C)(=O)=O)cc1C=O + hydrogen, [H][H]	81.2	43.0
CC(=O)c1oc(S(C)(=O)=O)cc1CO + methanol, CO -> COC(C)(O)c1oc(S(C)(=O)=O)cc1CO	-24.1	32.0
COC(=O)c1nccc(C(C)=O)n1 + chlorine, ClCl -> COC(=O)c1nccc(C(=O)CCl)n1 + hydrogen chloride, Cl	-99.3	-96.7
COC(=O)c1nccc(C(C)=O)n1 + methane, C -> ethane, CC + COC(=O)c1nccc(C=O)n1	45.8	42.8
COC(=O)c1nccc(C(C)=O)n1 + methylamine, CN -> CN=C(C)c1ccnc(C(=O)OC)n1 + water, O	-12.5	-8.0
COC(=O)c1nccc(C(C)=O)n1 + hydroxylamine, NO -> COC(=O)c1nccc(C(C)=NO)n1 + water, O	-52.3	-45.4
COC(=O)c1nccc(C(C)=O)n1 + chlorine, ClCl -> CC(=O)c1ccnc(C(=O)OCCl)n1 + hydrogen chloride, Cl	-116.0	-112.5
COC(=O)c1nccc(C(C)=O)n1 + hydrogen cyanide, C#N -> COC(=O)c1nccc(C(C)(O)C#N)n1	-42.6	7.2
COC(=O)c1nccc(C(C)=O)n1 + methane, C -> acetaldehyde, CC=O + COC(=O)c1nccc(C)n1	32.5	20.9
COC(=O)c1nccc(C(C)=O)n1 + chlorine, ClCl -> COC(=O)c1ncc(Cl)c(C(C)=O)n1 + hydrogen chloride, Cl	-95.7	-93.3
CC(=O)Nc1cccc(Br)n1 + nitric acid, O[N+](=O)[O-] -> CC(=O)Nc1ccc([N+](=O)[O-])c(Br)n1 + water, O	-92.4	-86.6
CC(=O)Nc1cccc(Br)n1 + chlorine, ClCl -> O=C(CCl)Nc1cccc(Br)n1 + hydrogen chloride, Cl	-108.7	-104.0
CC(=O)Nc1cccc(Br)n1 + chlorine, ClCl -> CC(=O)Nc1cc(Cl)cc(Br)n1 + hydrogen chloride, Cl	-119.3	-117.3
CC(=O)Nc1cccc(Br)n1 + water, O -> acetic acid, CC(=O)O + Nc1cccc(Br)n1	5.1	-0.5
CC(=O)Nc1cccc(Br)n1 + hydrogen chloride, Cl -> CC(=O)Nc1cccc(Cl)n1 + hydrogen bromide, Br	2.4	2.4
CC(=O)Nc1cccc(Br)n1 + chlorine, ClCl -> CC(=O)Nc1nc(Br)ccc1Cl + hydrogen chloride, Cl	-103.0	-98.3
CC(=O)Nc1cccc(Br)n1 + methane, C -> ethane, CC + O=CNc1cccc(Br)n1	38.0	37.6
CC(=O)Nc1cccc(Br)n1 + nitric acid, O[N+](=O)[O-] -> CC(=O)Nc1nc(Br)ccc1[N+](=O)[O-] + water, O	-97.0	-87.6